# Geometry of CC(C)C[C@@H](CO)c1ccc(Cl)cc1, C12H17ClO, computed (isolated molecules, Å, at the energy minimum)

Rotational constants (GHz): 0.831, 0.332, 0.277

31
CC(C)C[C@@H](CO)c1ccc(Cl)cc1
C -0.3209 0.9576 -2.5432
C -0.7031 -0.3267 -1.8174
C -1.5240 -1.2293 -2.7301
C -1.4819 -0.0440 -0.5339
C -0.7358 0.7863 0.5129
C -1.6280 1.0049 1.7329
O -1.0411 1.8551 2.6994
C 0.5746 0.1590 0.9254
C 1.7688 0.8709 0.8305
C 2.9814 0.3102 1.2219
C 2.9951 -0.9827 1.7215
Cl 4.4947 -1.6950 2.2127
C 1.8202 -1.7158 1.8371
C 0.6209 -1.1401 1.4388
H 0.3514 1.5775 -1.9511
H 0.1799 0.7339 -3.4849
H -1.2123 1.5468 -2.7699
H 0.2160 -0.8559 -1.5481
H -0.9761 -1.4692 -3.6410
H -1.7817 -2.1646 -2.2330
H -2.4539 -0.7356 -3.0198
H -1.7831 -0.9965 -0.0866
H -2.4087 0.4786 -0.7936
H -0.5177 1.7739 0.1009
H -2.5518 1.4934 1.4265
H -1.8919 0.0366 2.1736
H -0.2087 1.4597 2.9714
H 1.7538 1.8815 0.4432
H 3.9032 0.8674 1.1427
H 1.8507 -2.7205 2.2318
H -0.2900 -1.7174 1.5295